## Bonds broken and formed, calculated (gas phase, 298.15 K, bond dissociation enthalpies in kJ/mol, ±2 kJ/mol)

CC(=O)OC(CN)CO + hydrogen ([H][H]) -> water (O) + CC(=O)OC(C)CN
Broken: O-C in CC(=O)OC(CN)CO 404, H-H in hydrogen ([H][H]) 435
Formed: O-H in water (O) 496, C-H in CC(=O)OC(C)CN 433
ΔH = 839 - 929 = -90 kJ/mol